Distorted molecules: calculated positions (Å), relaxed positions (Å), forces (eV/Å, ±0.009) and work on the way back, half of force times distance (eV); atoms in the order of the SMILES, hydrogens last

COC(=O)[C@H]1C(=O)N[C@@H]1Oc1ccccc1

C1: at (2.728, -0.071, -3.136); relaxed (2.760, -0.051, -3.109); force (1.395, 1.403, 1.691); work (0.059)
O2: at (1.740, -0.757, -2.411); relaxed (1.711, -0.742, -2.417); force (-1.263, -0.854, 0.451); work (0.011)
C3: at (1.753, -0.644, -1.081); relaxed (1.745, -0.613, -1.091); force (0.834, 1.658, 0.196); work (0.021)
O4: at (2.536, 0.086, -0.484); relaxed (2.546, 0.059, -0.490); force (-0.779, -1.007, -0.490); work (0.011)
C5: at (0.662, -1.429, -0.404); relaxed (0.671, -1.430, -0.441); force (0.720, -0.126, -2.198); work (0.044)
C6: at (1.127, -2.829, 0.012); relaxed (1.140, -2.842, 0.013); force (1.266, -2.564, -0.901); work (0.024)
O7: at (1.633, -3.812, -0.522); relaxed (1.624, -3.793, -0.525); force (-1.031, 1.944, 0.819); work (0.022)
N8: at (0.827, -2.541, 1.302); relaxed (0.819, -2.550, 1.311); force (0.288, -1.058, 2.047); work (0.013)
C9: at (0.470, -1.187, 1.042); relaxed (0.430, -1.184, 1.067); force (-1.628, 1.187, 2.487); work (0.065)
O10: at (-0.930, -0.955, 1.488); relaxed (-0.906, -0.984, 1.442); force (2.900, -2.280, -0.461); work (0.078)
C11: at (-1.389, 0.256, 1.271); relaxed (-1.417, 0.272, 1.240); force (-1.689, 1.390, -0.231); work (0.038)
C12: at (-0.705, 1.298, 0.679); relaxed (-0.701, 1.322, 0.674); force (0.847, 0.909, -0.388); work (0.014)
C13: at (-1.317, 2.552, 0.512); relaxed (-1.330, 2.556, 0.508); force (-1.326, -1.610, 0.871); work (0.004)
C14: at (-2.653, 2.725, 0.898); relaxed (-2.648, 2.744, 0.894); force (-0.046, 1.033, -0.268); work (0.010)
C15: at (-3.375, 1.672, 1.456); relaxed (-3.351, 1.681, 1.460); force (2.510, -1.357, -0.224); work (0.024)
C16: at (-2.723, 0.424, 1.641); relaxed (-2.742, 0.449, 1.634); force (-0.972, 1.564, -0.175); work (0.029)
H17: at (2.575, -0.242, -4.164); relaxed (2.590, -0.248, -4.160); force (-0.293, -0.284, -0.968); work (-0.003)
H18: at (2.721, 1.016, -2.892); relaxed (2.709, 1.015, -2.903); force (-0.220, -0.733, -0.289); work (0.003)
H19: at (3.700, -0.434, -2.794); relaxed (3.728, -0.433, -2.796); force (0.015, -0.002, -0.349); work (0.001)
H20: at (-0.229, -1.481, -1.009); relaxed (-0.240, -1.457, -1.032); force (-0.325, 0.165, -0.098); work (0.005)
H21: at (0.990, -3.068, 2.195); relaxed (0.995, -3.048, 2.168); force (-0.238, 0.890, -1.473); work (0.028)
H22: at (1.110, -0.406, 1.493); relaxed (1.083, -0.439, 1.518); force (-0.288, -0.507, -0.191); work (0.010)
H23: at (0.332, 1.187, 0.354); relaxed (0.329, 1.209, 0.369); force (-0.341, 0.054, 0.146); work (0.002)
H24: at (-0.774, 3.354, 0.119); relaxed (-0.772, 3.372, 0.070); force (0.696, 0.959, -0.590); work (0.024)
H25: at (-3.130, 3.716, 0.756); relaxed (-3.125, 3.703, 0.758); force (0.366, -0.810, 0.149); work (0.006)
H26: at (-4.355, 1.789, 1.791); relaxed (-4.378, 1.813, 1.766); force (-1.419, 0.196, 0.306); work (0.015)
H27: at (-3.266, -0.409, 2.051); relaxed (-3.271, -0.385, 2.071); force (0.019, -0.160, 0.132); work (-0.001)

Sum of the work: 0.558 eV. Energy above the relaxed shape: 0.558 eV

COP(OC)OCC1CCC1

C1: at (-3.329, 0.779, 1.302); relaxed (-3.329, 0.779, 1.302); force (0.017, 0.022, -0.013); work (0.000)
O2: at (-3.043, -0.588, 0.986); relaxed (-3.043, -0.588, 0.986); force (0.000, -0.008, 0.007); work (0.000)
P3: at (-1.917, -0.986, -0.080); relaxed (-1.917, -0.986, -0.080); force (-0.030, -0.006, -0.025); work (0.000)
O4: at (-2.346, 0.035, -1.267); relaxed (-2.346, 0.035, -1.267); force (0.001, -0.023, 0.021); work (0.000)
C5: at (-1.522, 0.040, -2.427); relaxed (-1.522, 0.040, -2.427); force (0.024, 0.009, 0.019); work (0.000)
O6: at (-0.607, -0.141, 0.411); relaxed (-0.607, -0.141, 0.411); force (0.080, 0.026, 0.007); work (0.000)
C7: at (0.292, -0.775, 1.325); relaxed (0.292, -0.775, 1.325); force (-0.175, -0.130, 0.138); work (0.000)
C8: at (1.715, -0.506, 0.910); relaxed (1.715, -0.506, 0.910); force (-2.004, -0.927, 1.516); work (0.000)
C9: at (2.138, 0.944, 0.580); relaxed (2.138, 0.944, 0.580); force (-1.080, 0.450, 3.242); work (0.000)
C10: at (3.010, 0.213, -0.274); relaxed (3.019, 0.378, -0.555); force (1.733, 5.665, -9.586); work (1.822)
C11: at (2.173, -0.914, -0.508); relaxed (2.173, -0.914, -0.508); force (-1.018, -3.069, 1.192); work (0.000)
H12: at (-3.955, 0.769, 2.188); relaxed (-3.955, 0.769, 2.188); force (-0.009, -0.003, 0.013); work (0.000)
H13: at (-3.857, 1.251, 0.477); relaxed (-3.857, 1.251, 0.477); force (0.000, -0.003, 0.001); work (0.000)
H14: at (-2.409, 1.324, 1.504); relaxed (-2.409, 1.324, 1.504); force (-0.010, -0.004, -0.004); work (0.000)
H15: at (-0.602, 0.593, -2.236); relaxed (-0.602, 0.593, -2.236); force (-0.006, 0.001, -0.008); work (0.000)
H16: at (-1.272, -0.977, -2.735); relaxed (-1.272, -0.977, -2.735); force (0.001, -0.009, -0.006); work (0.000)
H17: at (-2.083, 0.524, -3.219); relaxed (-2.083, 0.524, -3.219); force (-0.008, 0.007, -0.013); work (0.000)
H18: at (0.099, -0.378, 2.323); relaxed (0.099, -0.378, 2.323); force (-0.016, 0.018, 0.034); work (0.000)
H19: at (0.100, -1.854, 1.347); relaxed (0.100, -1.854, 1.347); force (-0.003, 0.001, -0.003); work (0.000)
H20: at (2.382, -0.935, 1.661); relaxed (2.382, -0.935, 1.661); force (-0.016, 0.020, -0.038); work (0.000)
H21: at (2.619, 1.526, 1.364); relaxed (2.619, 1.526, 1.364); force (-0.212, -0.013, 0.179); work (0.000)
H22: at (1.290, 1.500, 0.182); relaxed (1.290, 1.500, 0.182); force (0.329, -0.133, -0.473); work (0.000)
H23: at (4.037, 0.196, -0.213); relaxed (4.037, 0.196, -0.213); force (2.020, -0.638, 1.149); work (0.000)
H24: at (3.054, 0.928, -1.492); relaxed (3.054, 0.928, -1.492); force (0.280, -1.570, 2.682); work (0.000)
H25: at (1.339, -0.864, -1.205); relaxed (1.339, -0.864, -1.205); force (0.313, 0.486, -0.119); work (0.000)
H26: at (2.684, -1.868, -0.622); relaxed (2.684, -1.868, -0.622); force (-0.211, -0.169, 0.089); work (0.000)

Sum of the work: 1.822 eV. Energy above the relaxed shape: 2.227 eV